Relaxed molecules, calculated positions (Å). Atoms in the order of the SMILES, hydrogens last

C=C(C)C=C=CCC

20
C=C(C)C=C=CCC
C 2.427 -1.402 -1.650
C 1.676 -0.869 -0.677
C 2.197 0.182 0.256
C 0.288 -1.309 -0.500
C -0.522 -0.836 0.423
C -1.324 -0.347 1.332
C -2.213 0.854 1.131
C -2.103 1.477 -0.249
H 3.451 -1.091 -1.801
H 2.030 -2.160 -2.311
H 1.595 1.088 0.189
H 3.231 0.428 0.022
H 2.142 -0.162 1.289
H -0.079 -2.071 -1.179
H -1.363 -0.832 2.302
H -3.245 0.553 1.326
H -1.968 1.593 1.898
H -2.764 2.337 -0.336
H -1.084 1.807 -0.447
H -2.371 0.758 -1.022

C(/Cc1ccccc1)=N\CCc1ccccc1

34
C(/Cc1ccccc1)=N\CCc1ccccc1
C 0.847 -1.311 1.419
C 0.899 -2.395 0.388
C -0.240 -2.289 -0.598
C -0.613 -1.048 -1.114
C -1.655 -0.948 -2.030
C -2.338 -2.087 -2.443
C -1.974 -3.328 -1.931
C -0.934 -3.424 -1.012
N 1.831 -0.544 1.639
C 1.648 0.493 2.636
C 1.893 1.866 2.009
C 0.928 2.175 0.897
C -0.425 2.390 1.167
C -1.325 2.655 0.142
C -0.883 2.714 -1.177
C 0.461 2.502 -1.459
C 1.357 2.230 -0.428
H -0.100 -1.202 1.964
H 0.848 -3.365 0.887
H 1.863 -2.332 -0.117
H -0.091 -0.152 -0.800
H -1.932 0.024 -2.415
H -3.149 -2.010 -3.152
H -2.502 -4.219 -2.242
H -0.659 -4.393 -0.611
H 2.383 0.334 3.428
H 0.648 0.457 3.086
H 1.812 2.622 2.792
H 2.913 1.896 1.625
H -0.777 2.353 2.191
H -2.369 2.819 0.371
H -1.581 2.923 -1.975
H 0.814 2.541 -2.481
H 2.400 2.053 -0.654

CC(=O)N[C@H]1N[C@@H]1C(C)C

24
CC(=O)N[C@H]1N[C@@H]1C(C)C
C -0.738 -3.546 -1.687
C -0.532 -2.484 -0.636
O -1.332 -2.293 0.265
N 0.602 -1.747 -0.749
C 0.867 -0.681 0.159
N 1.893 0.239 -0.309
C 0.499 0.709 -0.159
C 0.119 1.659 0.943
C -1.383 1.575 1.187
C 0.557 3.081 0.613
H 0.098 -3.632 -2.377
H -0.895 -4.501 -1.190
H -1.641 -3.308 -2.244
H 1.235 -1.869 -1.519
H 0.853 -0.975 1.200
H 2.451 0.558 0.476
H 0.014 0.880 -1.115
H 0.640 1.333 1.850
H -1.683 2.232 2.003
H -1.682 0.555 1.426
H -1.928 1.883 0.293
H 0.033 3.441 -0.275
H 0.328 3.759 1.434
H 1.627 3.133 0.413